**Computed enthalpies of isomers (gas phase, 298.15 K, from a machine-learned potential, ±0.3 kcal/mol)**

**C8H13NO**

isomer	enthalpy above the lowest of these (kcal/mol)
C#C[C@@H]1CC[C@H](OC)CN1	4.5
C#C[C@@H]1CC[C@@H](OC)CN1	0.0

**C9H15NO**

isomer	enthalpy above the lowest of these (kcal/mol)
C/N=C(\C[C@@H]1CO1)C1CCC1	0.1
C/N=C(/C[C@@H]1CO1)C1CCC1	0.0

**C19H36ClN3**

isomer	enthalpy above the lowest of these (kcal/mol)
CN[C@@H](N[C@@H]1CCCC[C@@H]1NC)[C@H]1CC[C@H]2CCC[C@H](Cl)C[C@H]21	2.8
CN[C@@H](N[C@@H]1CCCC[C@@H]1NC)[C@@H]1CC[C@H]2CCC[C@@H](Cl)C[C@@H]21	2.7
CN[C@@H](N[C@@H]1CCCC[C@@H]1NC)[C@H]1CC[C@@H]2CCC[C@@H](Cl)C[C@H]21	2.3
CN[C@@H](N[C@@H]1CCCC[C@@H]1NC)[C@@H]1CC[C@@H]2CCC[C@H](Cl)C[C@H]21	0.0

**C18H25NS3**

isomer	enthalpy above the lowest of these (kcal/mol)
C(=C/[C@@H]1CCC[C@H]2CSC[C@H]21)/c1nsc2c1SCCCCC2	3.8
C(=C\[C@@H]1CCC[C@@H]2CSC[C@@H]21)/c1nsc2c1SCCCCC2	2.4
C(=C/[C@@H]1CCC[C@@H]2CSC[C@H]21)/c1nsc2c1SCCCCC2	1.5
C(=C/[C@@H]1CCC[C@@H]2CSC[C@@H]21)/c1nsc2c1SCCCCC2	0.0